Reaction thermochemistry (calculated, isolated molecules, 298.15 K, ±0.02 eV)

| reaction | type | heat of reaction (eV) |
| --- | --- | --- |
| CC(=O)NCSCO + O ⇌ CC(=O)O + NCSCO | hydrolysis of the C(=O)-N bond | 0.287 |
| CC(=O)OCSCC#N + O ⇌ CC(=O)OCSCC(N)=O | addition of water to the C≡N bond | -0.889 |
| CC(=O)OCSCC=O + [H][H] ⇌ CC(=O)OCSCCO | hydrogenation of the C=O bond | -0.817 |
| CC(=O)OCSCF + O ⇌ CC(=O)O + OCSCF | hydrolysis of the C(=O)-O bond | 0.093 |